Acidities, computed (isolated molecules, 298.15 K, ±1.9 kJ/mol)

CC(O)COO:

ion formed	atom	deprotonation enthalpy (kJ/mol)
CC([O-])COO	O	1478.7
CC(O)CO[O-]	O	1478.8

COC(=O)c1cc(CO)cc(S)n1:

ion formed	atom	deprotonation enthalpy (kJ/mol)
COC(=O)c1cc(CO)cc([S-])n1	S	1394.5
COC(=O)c1cc(C[O-])cc(S)n1	O	1496.6

O=S1(=O)CCC=C1O:

ion formed	atom	deprotonation enthalpy (kJ/mol)
O=S1(=O)CCC=C1[O-]	O	1390.1
O=S1(=O)[CH-]CC=C1O	C	1538.2